Geometry (calculated, isolated molecules, Å, at the energy minimum)

45
C15H25O3PSi
C 2.2138 -0.0274 2.3031
C 0.8817 -1.2760 -1.8537
C -4.6537 1.2874 -0.9908
H 4.5368 1.9080 1.0140
H -4.8240 1.0378 0.0577
H -1.9781 -3.7687 -0.3016
C 3.3313 2.1503 2.7859
H -1.7061 2.4441 -0.6350
H 1.1879 1.7811 2.8334
C 0.8311 -1.0100 0.3592
C -0.3403 -1.6641 -1.3784
H -0.6572 1.0666 -0.9771
Si -3.0239 0.5952 -1.5895
H 5.3553 -0.3519 1.5353
C 4.5440 0.0789 2.1178
H -3.0552 -1.4985 -0.2785
C -2.7964 0.9860 -3.4017
C -3.0885 -1.2732 -1.3488
O 0.0150 -0.8464 2.5455
C 1.6444 -0.8562 -0.7308
H 4.6464 -0.2596 3.1566
H 1.1824 -1.2910 -2.8867
H -4.6718 2.3747 -1.0809
C 2.0638 1.4922 2.2524
H -3.5813 0.5286 -4.0060
H -2.9668 -4.3119 -1.6748
H -4.0576 -1.6163 -1.7264
H 3.4203 1.9397 3.8553
O -0.3745 -1.5086 -0.0262
H -5.4894 0.8906 -1.5690
H 2.6544 -0.4929 -0.7059
H -1.8389 0.6142 -3.7692
C 4.5521 1.5952 2.0603
C -2.0093 -3.8795 -1.3849
O 3.3459 -0.4553 1.5699
H 3.2743 3.2330 2.6760
H 5.4752 1.9702 2.5048
H 1.8926 1.7880 1.2138
C -1.6374 1.3551 -0.5942
P -1.8193 -2.2603 -2.2377
H -1.6913 1.0515 0.4527
H 2.3087 -0.3460 3.3484
C 0.9481 -0.6827 1.7831
H -2.8272 2.0635 -3.5723
H -1.2172 -4.5549 -1.7047

Structure: C[P@@](C[Si](C)(C)C)c1ccc(C(=O)[C@@H]2CCCCO2)o1

16
C7H4F3NO
H 0.8881 1.0818 2.1656
H -2.7779 -0.3944 0.4524
C -1.7187 -0.1853 0.4256
N 0.3157 -0.2897 -0.8512
C -0.9920 -0.5081 -0.7189
O -2.8387 -1.3819 -1.9297
C -1.0453 0.3947 1.4867
H -1.5670 0.6608 2.3942
F 2.9858 1.0644 1.0371
F 3.0594 -0.6518 -0.2619
C 0.9432 0.2702 0.1798
C 2.4220 0.4955 -0.0345
C 0.3212 0.6314 1.3663
H -0.9816 -1.3495 -2.7378
F 2.6435 1.2950 -1.0766
C -1.6577 -1.1333 -1.8970

Structure: O=Cc1cccc(C(F)(F)F)n1